**Calculated bonds broken and formed (gas phase, 298.15 K, bond dissociation enthalpies in kcal/mol, from a machine-learned potential, ±0.5 kcal/mol)**

CCCNC(=O)CBr + S (hydrogen sulfide) -> SCBr + CCCNC=O
Broken: C-C in CCCNC(=O)CBr 86.8, S-H in S (hydrogen sulfide) 90.9
Formed: C-S in SCBr 72.3, C-H in CCCNC=O 94.1
ΔH = 177.7 - 166.4 = 11.3 kcal/mol